# Computed conformers (isolated molecules, atoms numbered as in the SMILES, hydrogens last, ±0.004 eV)

## Nc1nc(O)co1

conformer	shape	relative energy (eV)
1	H8-N1-C2-N3 155°; N3-C4-O5-H10 1°	0.000
2	H8-N1-C2-N3 -155°; N3-C4-O5-H10 180°	0.121

11
Nc1nc(O)co1 conformer 1, 0.000 eV
N 2.07 -0.52 -0.52
C 0.77 -0.26 -0.20
N 0.24 0.90 0.05
C -1.10 0.60 0.22
O -1.99 1.56 0.50
C -1.32 -0.72 0.06
O -0.08 -1.29 -0.21
H 2.38 -1.46 -0.29
H 2.71 0.20 -0.22
H -1.50 2.39 0.52
H -2.17 -1.38 0.11

11
Nc1nc(O)co1 conformer 2, 0.121 eV
N -0.51 1.49 -1.66
C -0.20 0.61 -0.66
N 0.71 0.74 0.25
C 0.65 -0.46 0.92
O 1.50 -0.64 1.96
C -0.29 -1.27 0.39
O -0.86 -0.56 -0.67
H -1.45 1.42 -2.00
H -0.22 2.43 -1.45
H 1.35 -1.51 2.33
H -0.67 -2.25 0.59

## O=C(O)c1coc(-c2ccccc2)n1

conformer	shape	relative energy (eV)
1	O1-C2-O3-H15 -180°; O1-C2-C4-C5 0°; O6-C7-C8-C9 0°; hydrogen bond O3-H···N14 2.13 Å	0.000
2	O1-C2-O3-H15 0°; O1-C2-C4-C5 0°; O6-C7-C8-C9 180°	0.038
3	O1-C2-O3-H15 0°; O1-C2-C4-C5 179°; O6-C7-C8-C9 -180°	0.052

## O=C(O)c1coc(C(F)(F)F)n1

conformer	shape	relative energy (eV)
1	O1-C2-O3-H13 -180°; O1-C2-C4-C5 0°; O6-C7-C8-F9 179°; hydrogen bond O3-H···N12 2.17 Å	0.000
2	O1-C2-O3-H13 0°; O1-C2-C4-C5 -1°; O6-C7-C8-F9 -180°	0.005
3	O1-C2-O3-H13 0°; O1-C2-C4-C5 -179°; O6-C7-C8-F9 59°	0.025

14
O=C(O)c1coc(C(F)(F)F)n1 conformer 1, 0.000 eV
O 3.27 0.80 -0.76
C 2.25 1.07 -0.20
O 2.09 2.18 0.53
C 1.04 0.21 -0.27
C 0.87 -0.96 -0.92
O -0.40 -1.38 -0.69
C -0.93 -0.43 0.10
C -2.36 -0.61 0.52
F -2.74 0.39 1.30
F -2.50 -1.75 1.20
F -3.16 -0.66 -0.54
N -0.14 0.54 0.39
H 1.19 2.19 0.88
H 1.50 -1.58 -1.54

14
O=C(O)c1coc(C(F)(F)F)n1 conformer 2, 0.005 eV
O -1.56 1.21 -2.65
C -0.66 1.32 -1.85
O 0.22 2.32 -1.85
C -0.44 0.36 -0.76
C -1.20 -0.74 -0.51
O -0.68 -1.37 0.57
C 0.38 -0.60 0.92
C 1.18 -1.05 2.10
F 2.17 -0.22 2.34
F 1.68 -2.27 1.89
F 0.40 -1.12 3.19
N 0.58 0.43 0.18
H -0.01 2.89 -2.60
H -2.06 -1.17 -0.98

14
O=C(O)c1coc(C(F)(F)F)n1 conformer 3, 0.025 eV
O 1.51 2.71 0.15
C 0.97 1.94 0.89
O 0.86 2.12 2.22
C 0.31 0.68 0.48
C -0.33 -0.22 1.26
O -0.78 -1.22 0.47
C -0.37 -0.86 -0.77
C -0.72 -1.79 -1.89
F -2.04 -1.95 -1.98
F -0.18 -2.99 -1.68
F -0.27 -1.32 -3.04
N 0.28 0.25 -0.84
H 1.30 2.95 2.42
H -0.54 -0.29 2.31

## O=C(O)c1coc(C2CC2)n1

conformer	shape	relative energy (eV)
1	O1-C2-O3-H12 -180°; O1-C2-C4-C5 0°; O6-C7-C8-C9 146°; hydrogen bond O3-H···N11 2.12 Å	0.000
2	O1-C2-O3-H12 0°; O1-C2-C4-C5 1°; O6-C7-C8-C9 -147°	0.043
3	O1-C2-O3-H12 0°; O1-C2-C4-C5 180°; O6-C7-C8-C9 146°	0.053
4	O1-C2-O3-H12 0°; O1-C2-C4-C5 0°; O6-C7-C8-C9 35°	0.059
5	O1-C2-O3-H12 0°; O1-C2-C4-C5 -180°; O6-C7-C8-C9 -35°	0.074

18
O=C(O)c1coc(C2CC2)n1 conformer 1, 0.000 eV
O -3.19 -1.60 -2.20
C -2.68 -0.97 -1.32
O -3.39 -0.31 -0.40
C -1.22 -0.83 -1.14
C -0.22 -1.35 -1.88
O 0.96 -0.95 -1.32
C 0.60 -0.18 -0.26
C 1.67 0.40 0.54
C 1.43 1.76 1.16
C 1.45 0.55 2.03
N -0.68 -0.08 -0.10
H -2.77 0.13 0.20
H -0.17 -1.98 -2.75
H 2.66 0.17 0.20
H 0.47 2.21 0.95
H 2.27 2.43 1.20
H 2.30 0.39 2.67
H 0.50 0.19 2.40

18
O=C(O)c1coc(C2CC2)n1 conformer 2, 0.043 eV
O -1.48 0.87 -3.70
C -0.59 0.63 -2.92
O 0.70 0.59 -3.26
C -0.81 0.37 -1.49
C -2.02 0.34 -0.88
O -1.81 0.06 0.43
C -0.46 -0.06 0.55
C 0.07 -0.37 1.87
C 1.43 0.19 2.24
C 1.29 -1.26 1.95
N 0.18 0.10 -0.56
H 0.73 0.78 -4.21
H -3.03 0.48 -1.21
H -0.67 -0.46 2.65
H 1.90 0.81 1.49
H 1.56 0.51 3.26
H 1.68 -1.62 1.01
H 1.34 -1.96 2.78

18
O=C(O)c1coc(C2CC2)n1 conformer 3, 0.053 eV
O -1.86 2.69 -1.29
C -2.18 1.99 -0.36
O -3.33 2.15 0.33
C -1.40 0.87 0.17
C -1.71 0.06 1.21
O -0.70 -0.84 1.36
C 0.18 -0.52 0.38
C 1.40 -1.32 0.28
C 1.97 -1.56 -1.10
C 2.66 -0.63 -0.17
N -0.18 0.48 -0.36
H -3.78 2.90 -0.08
H -2.54 0.01 1.89
H 1.48 -2.11 1.01
H 1.42 -1.13 -1.92
H 2.41 -2.53 -1.28
H 3.58 -0.95 0.29
H 2.58 0.43 -0.37

18
O=C(O)c1coc(C2CC2)n1 conformer 4, 0.059 eV
O -2.83 0.81 -2.94
C -2.62 0.16 -1.94
O -3.50 -0.69 -1.42
C -1.36 0.23 -1.19
C -0.30 1.01 -1.49
O 0.67 0.78 -0.57
C 0.12 -0.15 0.27
C 0.93 -0.60 1.40
C 1.87 0.36 2.09
C 2.43 -0.73 1.24
N -1.07 -0.51 -0.05
H -4.28 -0.65 -1.99
H -0.10 1.72 -2.27
H 0.43 -1.34 2.01
H 1.90 1.37 1.69
H 1.95 0.28 3.16
H 2.90 -1.57 1.72
H 2.84 -0.46 0.28

## O=C(O)c1coc(CO)n1

conformer	shape	relative energy (eV)
1	O1-C2-O3-H11 0°; O1-C2-C4-C5 -1°; O6-C7-C8-O9 -179°; C7-C8-O9-H15 -4°; hydrogen bond O9-H···N10 2.17 Å	0.000
2	O1-C2-O3-H11 -180°; O1-C2-C4-C5 1°; O6-C7-C8-O9 171°; C7-C8-O9-H15 25°; hydrogen bond O3-H···N10 2.16 Å; hydrogen bond O9-H···N10 2.29 Å	0.007
3	O1-C2-O3-H11 0°; O1-C2-C4-C5 -180°; O6-C7-C8-O9 179°; C7-C8-O9-H15 1°; hydrogen bond O9-H···N10 2.16 Å	0.011
4	O1-C2-O3-H11 180°; O1-C2-C4-C5 0°; O6-C7-C8-O9 -59°; C7-C8-O9-H15 68°; hydrogen bond O3-H···N10 2.14 Å	0.025
5	O1-C2-O3-H11 0°; O1-C2-C4-C5 0°; O6-C7-C8-O9 -57°; C7-C8-O9-H15 65°	0.059

15
O=C(O)c1coc(CO)n1 conformer 1, 0.000 eV
O -0.51 -1.96 -2.78
C -0.89 -1.14 -1.98
O -2.11 -0.57 -2.02
C -0.07 -0.65 -0.87
C 1.19 -1.05 -0.59
O 1.61 -0.38 0.52
C 0.55 0.41 0.85
C 0.66 1.30 2.04
O -0.53 2.01 2.24
N -0.47 0.30 0.07
H -2.56 -0.97 -2.77
H 1.87 -1.75 -1.03
H 0.88 0.69 2.92
H 1.50 1.99 1.89
H -1.13 1.78 1.51

15
O=C(O)c1coc(CO)n1 conformer 2, 0.007 eV
O -2.43 2.21 -1.43
C -1.87 1.15 -1.35
O -2.18 0.12 -2.14
C -0.79 0.87 -0.38
C -0.26 1.68 0.56
O 0.70 0.97 1.21
C 0.70 -0.25 0.62
C 1.68 -1.27 1.08
O 1.41 -2.52 0.52
N -0.16 -0.37 -0.33
H -1.62 -0.63 -1.90
H -0.44 2.69 0.87
H 1.63 -1.35 2.17
H 2.69 -0.92 0.83
H 0.94 -2.38 -0.31

15
O=C(O)c1coc(CO)n1 conformer 3, 0.011 eV
O 2.57 1.72 -0.09
C 2.21 0.77 0.54
O 2.98 0.16 1.47
C 0.91 0.09 0.41
C 0.46 -0.98 1.09
O -0.80 -1.25 0.64
C -1.03 -0.31 -0.30
C -2.34 -0.30 -1.01
O -2.40 0.77 -1.93
N -0.06 0.52 -0.48
H 3.81 0.65 1.51
H 0.86 -1.62 1.85
H -3.15 -0.21 -0.28
H -2.47 -1.25 -1.53
H -1.55 1.23 -1.88

15
O=C(O)c1coc(CO)n1 conformer 4, 0.025 eV
O -0.13 -1.50 -3.34
C -0.30 -1.62 -2.16
O -0.69 -2.77 -1.60
C -0.10 -0.53 -1.18
C 0.29 0.75 -1.40
O 0.32 1.38 -0.20
C -0.05 0.44 0.71
C -0.10 0.85 2.14
O 1.15 1.32 2.60
N -0.31 -0.71 0.18
H -0.76 -2.64 -0.64
H 0.55 1.31 -2.28
H -0.88 1.60 2.27
H -0.35 -0.03 2.72
H 1.35 2.15 2.16

## O=C(O)c1nc(S)co1

conformer	shape	relative energy (eV)
1	O1-C2-O3-H10 180°; O1-C2-C4-N5 179°; N5-C6-S7-H11 -59°; hydrogen bond O3-H···N5 2.17 Å	0.000
2	O1-C2-O3-H10 -180°; O1-C2-C4-N5 179°; N5-C6-S7-H11 179°; hydrogen bond O3-H···N5 2.16 Å	0.031
3	O1-C2-O3-H10 0°; O1-C2-C4-N5 180°; N5-C6-S7-H11 -2°	0.048
4	O1-C2-O3-H10 0°; O1-C2-C4-N5 -1°; N5-C6-S7-H11 1°	0.074

12
O=C(O)c1nc(S)co1 conformer 1, 0.000 eV
O -0.43 0.82 2.97
C 0.21 0.91 1.97
O 1.26 1.72 1.83
C -0.08 0.13 0.73
N 0.59 0.22 -0.38
C -0.05 -0.67 -1.23
S 0.49 -1.04 -2.85
C -1.09 -1.23 -0.56
O -1.10 -0.73 0.71
H 1.62 1.61 0.93
H 0.43 0.22 -3.31
H -1.84 -1.95 -0.82

12
O=C(O)c1nc(S)co1 conformer 2, 0.031 eV
O 1.88 -2.39 0.78
C 1.79 -1.32 0.27
O 2.83 -0.67 -0.27
C 0.53 -0.55 0.16
N 0.41 0.63 -0.38
C -0.93 0.93 -0.25
S -1.52 2.46 -0.85
C -1.55 -0.11 0.37
O -0.61 -1.07 0.63
H 2.52 0.18 -0.62
H -2.79 2.24 -0.51
H -2.56 -0.32 0.67

12
O=C(O)c1nc(S)co1 conformer 3, 0.048 eV
O 1.21 0.10 2.65
C 1.35 0.04 1.46
O 2.52 -0.01 0.83
C 0.21 0.01 0.51
N 0.26 -0.05 -0.79
C -1.07 -0.04 -1.17
S -1.58 -0.11 -2.84
C -1.85 0.03 -0.05
O -1.02 0.06 1.03
H 3.20 0.01 1.52
H -0.32 -0.10 -3.30
H -2.90 0.05 0.14

12
O=C(O)c1nc(S)co1 conformer 4, 0.074 eV
O 1.82 2.01 0.66
C 1.68 1.02 -0.00
O 2.62 0.50 -0.81
C 0.43 0.22 -0.03
N -0.64 0.46 0.65
C -1.51 -0.55 0.28
S -3.12 -0.69 0.93
C -0.89 -1.35 -0.63
O 0.37 -0.86 -0.83
H 3.39 1.07 -0.73
H -3.00 0.40 1.69
H -1.16 -2.23 -1.17